## Geometry (calculated, isolated molecules, Å, at the energy minimum)

29
C11H15NO2
N -0.079 0.929 -1.680
C 0.676 -2.710 3.059
O 1.973 -0.031 -1.862
C 1.438 -1.487 0.685
H 0.516 -3.752 2.777
O -0.528 -0.363 0.658
H 1.028 3.613 -3.442
C -1.450 -1.374 2.854
H -1.868 -0.469 3.293
H 1.829 2.762 -2.116
H -0.166 -1.434 4.592
H -2.281 -1.989 2.501
H -1.900 2.635 -2.673
C 0.688 -1.824 1.852
C 0.662 -0.597 0.002
H -1.225 2.712 -4.298
H 0.629 1.176 -3.583
C 0.922 0.121 -1.257
H 0.320 3.644 -1.822
C 0.068 1.768 -2.859
H -1.081 -2.920 4.387
C -0.538 -2.143 3.854
H -1.845 1.178 -3.676
C 0.862 3.026 -2.539
C -1.310 2.087 -3.410
H -0.877 1.051 -1.081
H 1.590 -2.669 3.649
C -0.463 -1.124 1.774
H 2.409 -1.817 0.361
SMILES: CC(C)NC(=O)c1cc2c(o1)CCC2

33
C9H16N4O3S
C 2.758 1.759 -1.416
H 1.087 -1.252 -0.651
O 2.398 3.142 -2.948
C 0.572 -0.140 2.343
C 1.389 0.701 0.165
C -1.747 -0.644 -1.485
C 0.600 -0.276 -0.683
N 1.701 0.232 1.490
H 0.802 -2.098 1.576
S 1.174 -0.175 4.055
N 3.980 2.057 -1.987
O 2.703 0.911 -0.413
H 2.065 -1.154 3.850
H -2.068 -1.140 1.325
H -3.436 -1.568 -0.513
H -3.785 -0.875 -2.102
H 2.241 0.947 1.962
N 3.756 2.886 -2.901
N 1.775 2.399 -1.981
H -0.454 -1.967 2.792
H 0.654 0.089 -1.709
O -3.605 0.500 -0.554
C -3.226 -0.723 -1.175
C -0.871 -0.356 -0.265
H -4.551 0.485 -0.403
C -0.029 -1.478 1.917
H -1.590 0.142 -2.227
H -1.238 -2.371 0.397
C -1.118 -1.380 0.845
H -1.437 -1.589 -1.940
H -0.212 0.629 2.374
H 0.881 1.675 0.156
H -1.167 0.630 0.106
SMILES: OCC[C@H]1CC[C@@H](S)N[C@@H](Oc2nnon2)C1